Relaxed molecules: calculated positions (Å); atoms in the order of the SMILES, hydrogens last

# Cc1ccc(/C=C\C=C\CCO)cc1

atom x y z
C1 -4.338 -2.226 -0.073
C2 -3.265 -1.273 0.371
C3 -3.159 -0.894 1.711
C4 -2.175 -0.011 2.128
C5 -1.246 0.515 1.222
C6 -0.216 1.444 1.710
C7 1.072 1.512 1.322
C8 1.747 0.626 0.391
C9 3.018 0.808 -0.001
C10 3.734 -0.074 -0.973
C11 3.923 0.633 -2.312
O12 2.685 0.933 -2.932
C13 -1.368 0.155 -0.122
C14 -2.360 -0.727 -0.535
H15 -4.270 -3.168 0.471
H16 -5.329 -1.811 0.114
H17 -4.257 -2.441 -1.136
H18 -3.858 -1.295 2.434
H19 -2.114 0.270 3.171
H20 -0.539 2.128 2.486
H21 1.691 2.279 1.775
H22 1.207 -0.242 0.031
H23 3.557 1.679 0.363
H24 3.166 -0.990 -1.136
H25 4.717 -0.348 -0.585
H26 4.460 -0.011 -3.006
H27 4.515 1.544 -2.170
H28 2.143 1.386 -2.281
H29 -0.701 0.588 -0.854
H30 -2.436 -0.986 -1.583

Angles: C1–C2–C3 121°, C1–C2–C14 121°, C3–C2–C14 118°, C2–C3–C4 121°, C3–C4–C5 121°, C4–C5–C6 119°, C4–C5–C13 118°, C6–C5–C13 123°, C5–C6–C7 127°, C6–C7–C8 127°, C7–C8–C9 123°, C8–C9–C10 124°, C9–C10–C11 111°, C10–C11–O12 112°, C5–C13–C14 121°, C2–C14–C13 121°

# NC/C=C/C=N/S

atom x y z
N1 -2.633 -0.168 -0.645
C2 -1.539 -0.202 -1.598
C3 -0.141 -0.096 -1.058
C4 0.189 0.028 0.233
C5 1.567 0.125 0.671
N6 1.837 0.240 1.920
S7 3.484 0.348 2.318
H8 -2.618 0.694 -0.115
H9 -2.551 -0.924 0.021
H10 -1.691 0.601 -2.322
H11 -1.617 -1.127 -2.173
H12 0.654 -0.125 -1.798
H13 -0.565 0.061 1.010
H14 2.343 0.097 -0.100
H15 3.282 0.450 3.633

Angles: N1–C2–C3 118°, C2–C3–C4 126°, C3–C4–C5 122°, C4–C5–N6 120°, C5–N6–S7 116°

# [SiH3][C@@H]1N[C@@H]1c1ccccc1

atom x y z
Si1 -1.194 -0.088 2.398
C2 -1.786 -1.057 0.920
N3 -0.901 -2.164 0.462
C4 -1.116 -1.022 -0.419
C5 0.050 -0.145 -0.716
C6 -0.163 1.082 -1.346
C7 0.906 1.924 -1.628
C8 2.200 1.544 -1.285
C9 2.417 0.320 -0.661
C10 1.347 -0.522 -0.378
H11 -1.537 -0.835 3.626
H12 0.261 0.125 2.338
H13 -1.892 1.213 2.432
H14 -2.853 -1.254 0.871
H15 -1.465 -2.948 0.154
H16 -1.785 -1.174 -1.258
H17 -1.169 1.378 -1.613
H18 0.730 2.873 -2.113
H19 3.032 2.198 -1.503
H20 3.421 0.020 -0.397
H21 1.501 -1.472 0.113

Angles: Si1–C2–N3 116°, Si1–C2–C4 124°, N3–C2–C4 58°, C2–N3–C4 61°, C2–C4–N3 60°, C2–C4–C5 123°, N3–C4–C5 118°, C4–C5–C6 119°, C4–C5–C10 121°, C6–C5–C10 119°, C5–C6–C7 120°, C6–C7–C8 120°, C7–C8–C9 120°, C8–C9–C10 120°, C5–C10–C9 120°